Computed tautomeric equilibria (gas phase, 298.15 K, ±1.9 to 4 kJ/mol)

| tautomer A | tautomer B | ΔH (A to B) (kJ/mol) | ΔG (A to B) (kJ/mol) |
| --- | --- | --- | --- |
| N=C(O)c1cnc(C(N)=O)cn1 | NC(=O)c1cnc(C(N)=O)cn1 | -50 | -51 |
| N=C(O)c1cnc(C(=N)O)cn1 | NC(=O)c1cnc(C(N)=O)cn1 | -106 | -108 |
| C=C(O)Oc1ccc(C(C)C)[nH]1 | CC(=O)Oc1ccc(C(C)C)[nH]1 | -113 | -116 |
| O=C(OCC(F)F)c1cc(=S)[nH]n1B(O)O | O=C(OCC(F)F)c1cc(S)nn1B(O)O | -36 | -39 |
| C=C(O)OC(CN)CCN | CC(=O)OC(CN)CCN | -107 | -112 |
| CC(C)C1CCCC1=C(O)O | CC(C)C1CCCC1C(=O)O | -107 | -105 |
| NC(O)=CC(=O)c1cccc(N)c1 | NC(=O)CC(=O)c1cccc(N)c1 | -16 | -19 |
| N=C(O)CC(=O)c1cccc(N)c1 | NC(=O)CC(=O)c1cccc(N)c1 | -55 | -56 |
| NC(=O)C=C(O)c1cccc(N)c1 | NC(=O)CC(=O)c1cccc(N)c1 | 3 | 1 |
| N=C(O)C=C(O)c1cccc(N)c1 | NC(=O)CC(=O)c1cccc(N)c1 | -56 | -60 |
| C=C(O)NCNC(=O)OCN | CC(=O)NCNC(=O)OCN | -107 | -111 |
| C=C(O)NCN=C(O)OCN | CC(=O)NCNC(=O)OCN | -181 | -189 |
| CC(O)=NCNC(=O)OCN | CC(=O)NCNC(=O)OCN | -68 | -64 |
| CC(=O)NCN=C(O)OCN | CC(=O)NCNC(=O)OCN | -66 | -72 |
| Cc1nnc(C=CNc2ccc3cccc([N+](=O)[O-])c3c2)[nH]1 | Cc1nnc(CC=Nc2ccc3cccc([N+](=O)[O-])c3c2)[nH]1 | 30 | 30 |
| CC1=NNC(=CC=Nc2ccc3cccc([N+](=O)[O-])c3c2)N1 | Cc1nnc(CC=Nc2ccc3cccc([N+](=O)[O-])c3c2)[nH]1 | -7 | -8 |
| Cc1n[nH]c(CC=Nc2ccc3cccc([N+](=O)[O-])c3c2)n1 | Cc1nnc(CC=Nc2ccc3cccc([N+](=O)[O-])c3c2)[nH]1 | 16 | 16 |
| C=C1NN=C(C=CNc2ccc3cccc([N+](=O)[O-])c3c2)N1 | Cc1nnc(CC=Nc2ccc3cccc([N+](=O)[O-])c3c2)[nH]1 | -73 | -73 |